Calculated electron affinities of radicals (isolated molecules, 298.15 K, ±2 kJ/mol)

radical	anion	electron affinity (kJ/mol)
C=C(C)CC(=O)NC[NH]	C=C(C)CC(=O)NC[NH-]	137
C=C[CH]C(=O)NCC	C=C[CH-]C(=O)NCC	147
C=C[CH]C(=O)NCC(=O)OC	C=C[CH-]C(=O)NCC(=O)OC	160
[CH2]C(=O)NCC(=C)C	C=C(C)CNC([CH2-])=O	160
C=C(C)[CH]C(=O)NCC1CC1	C=C(C)[CH-]C(=O)NCC1CC1	162
C=C[CH]C(=O)NCC(C)C	C=C[CH-]C(=O)NCC(C)C	163
C#CCNC(=O)[CH]OC(C)=O	C#CCNC(=O)[CH-]OC(C)=O	166
C=CCC(=O)N[CH]C(=O)OC	C=CCC(=O)N[CH-]C(=O)OC	166
C=CCC(=O)N[CH]C(=O)O	C=CCC(=O)N[CH-]C(=O)O	176
C=C(C)[CH]C(=O)NCN	C=C(C)[CH-]C(=O)NCN	177
C=C(C)[CH]C(=O)NCCCl	C=C(C)[CH-]C(=O)NCCCl	179
C#CCNC(=O)[CH]SC	C#CCNC(=O)[CH-]SC	184
C#CCNC(=O)[CH]c1ccccc1	C#CCNC(=O)[CH-]c1ccccc1	188
C=C[CH]C(=O)NCC(=O)O	C=C[CH-]C(=O)NCC(=O)O	233
C#CCNC(=O)COC([CH2])=O	C#CCNC(=O)COC([CH2-])=O	234
C#CCNC(=O)[CH]c1ccc(C#N)cc1	C#CCNC(=O)[CH-]c1ccc(C#N)cc1	244
C=C(C)C[N]C(C)=O	C=C(C)C[N-]C(C)=O	267
C=CCC(=O)[N]CC	C=CCC(=O)[N-]CC	270
C=CCC(=O)[N]CC(C)C	C=CCC(=O)[N-]CC(C)C	272
C=C(C)CC(=O)[N]CC1CC1	C=C(C)CC(=O)[N-]CC1CC1	274
C=C(C)CC(=O)[N]CN	C=C(C)CC(=O)[N-]CN	282
C=CCC(=O)[N]CC(=O)OC	C=CCC(=O)[N-]CC(=O)OC	294
C#CC[N]C(=O)Cc1ccccc1	C#CC[N-]C(=O)Cc1ccccc1	300
C#CC[N]C(=O)CSC	C#CC[N-]C(=O)CSC	302
C=C(C)CC(=O)[N]CCCl	C=C(C)CC(=O)[N-]CCCl	305
C#CC[N]C(=O)COC(C)=O	C#CC[N-]C(=O)COC(C)=O	310
[C]#CCNC(=O)Cc1ccccc1	[C-]#CCNC(=O)Cc1ccccc1	323
[C]#CCNC(=O)CSC	[C-]#CCNC(=O)CSC	330
C#CC[N]C(=O)Cc1ccc(C#N)cc1	C#CC[N-]C(=O)Cc1ccc(C#N)cc1	335
[C]#CCNC(=O)COC(C)=O	[C-]#CCNC(=O)COC(C)=O	340
[C]#CCNC(=O)Cc1ccc(C#N)cc1	[C-]#CCNC(=O)Cc1ccc(C#N)cc1	356
C=CCC(=O)[N]CC(=O)O	C=CCC(=O)[N-]CC(=O)O	368
C=CCC(=O)NCC([O])=O	C=CCC(=O)NCC(=O)[O-]	391